Enthalpies of isomers, calculated (isolated molecules, 298.15 K)

C21H37NO (±0.3 kcal/mol):

isomer,relative enthalpy (kcal/mol)
NC[C@]1(CC(=O)C2CCCC2)CCC[C@H]2CCCCC[C@@H]2CC1,0.0
NC[C@]1(CC(=O)C2CCCC2)CCC[C@@H]2CCCCC[C@H]2CC1,0.5
NC[C@]1(CC(=O)C2CCCC2)CCC[C@H]2CCCCC[C@H]2CC1,0.7
NC[C@]1(CC(=O)C2CCCC2)CCC[C@@H]2CCCCC[C@@H]2CC1,3.5

C17H22N2O4S (±0.3 kcal/mol):

isomer,relative enthalpy (kcal/mol)
COC(=O)[C@H](c1cccc(C(=O)O)n1)[C@H]1CCN[C@H]2CSCC[C@H]12,0.0
COC(=O)[C@H](c1cccc(C(=O)O)n1)[C@@H]1CCN[C@H]2CSCC[C@H]12,4.0
COC(=O)[C@H](c1cccc(C(=O)O)n1)[C@H]1CCN[C@@H]2CSCC[C@H]12,5.1
COC(=O)[C@H](c1cccc(C(=O)O)n1)[C@H]1CCN[C@@H]2CSCC[C@@H]12,7.3

C5H9N5O3 (±0.2 kcal/mol):

isomer,relative enthalpy (kcal/mol)
OCCn1cnnc1N(O)/C=N/O,0.0
OCCn1cnnc1N(O)/C=N\O,1.3

C11H21N3O2S (±0.3 kcal/mol):

isomer,relative enthalpy (kcal/mol)
O=S(=O)(N[C@H]1CC[C@H]2NCC[C@H]21)[C@H]1CCCN1,0.0
O=S(=O)(N[C@H]1CC[C@H]2NCC[C@H]21)[C@@H]1CCCN1,0.1
O=S(=O)(N[C@H]1CC[C@H]2NCC[C@@H]21)[C@@H]1CCCN1,11.0
O=S(=O)(N[C@H]1CC[C@H]2NCC[C@@H]21)[C@H]1CCCN1,11.2

C7H12BBrO4 (±0.2 kcal/mol):

isomer,relative enthalpy (kcal/mol)
O=C[C@H]1COC[C@H](Br)C[C@H]1B(O)O,0.0
O=C[C@H]1COC[C@H](Br)C[C@@H]1B(O)O,3.1
O=C[C@H]1COC[C@@H](Br)C[C@@H]1B(O)O,3.3
O=C[C@H]1COC[C@@H](Br)C[C@H]1B(O)O,4.3

C2H8N2OSi (±0.16 kcal/mol):

isomer,relative enthalpy (kcal/mol)
N/C(C[SiH3])=N\O,0.0
N/C(C[SiH3])=N/O,3.1

C11H14O (±0.2 kcal/mol):

isomer,relative enthalpy (kcal/mol)
C#C[C@H]1CCC(=O)[C@H](C2CC2)C1,0.0
C#C[C@H]1CCC(=O)[C@@H](C2CC2)C1,0.6

C8H8N2 (±0.5 kcal/mol):

isomer,relative enthalpy (kcal/mol)
Cn1cnc2ccccc21,0.0
CCc1cncc(C#N)c1,11.6
C[C@H](C#N)c1ccncc1,12.6
CC#Cc1ccnc(C)n1,39.6
C#Cc1cccc(CN)n1,47.9
C#Cc1nnc(C)cc1C,63.5
C#Cc1ccc(CC)nn1,68.3
CC#C/C=C\C=N\CC#N,71.9